A distorted molecule: calculated positions (Å), displacements from the relaxed shape (Å), forces (kcal/mol/Å, ±0.2) and work on the way back, half of force times distance (kcal/mol); atoms in the order of the SMILES, hydrogens last

CC(C)N(CCl)C(=O)O:

atom x y z dx dy dz Fx Fy Fz work
C1 -1.931 -0.265 -0.534 -0.022 -0.062 -0.014 63.4 25.0 53.6 1.8
C2 -0.740 0.470 0.185 0.007 -0.021 0.019 -16.3 3.0 -17.8 0.3
C3 -0.758 0.280 1.677 -0.008 0.046 0.009 94.3 -51.8 -14.6 1.6
N4 0.553 0.117 -0.408 0.012 0.000 0.044 -51.6 -75.1 -21.9 0.8
C5 0.743 -1.190 -0.986 -0.025 -0.008 -0.020 45.6 14.2 44.4 1.1
Cl6 1.128 -2.452 0.303 0.023 -0.017 -0.008 -5.1 5.5 -6.5 0.1
C7 1.568 0.899 -0.280 -0.014 -0.078 -0.043 19.1 193.8 79.7 9.4
O8 1.480 2.142 0.289 -0.006 0.091 -0.017 10.9 -135.3 -60.6 5.7
O9 2.704 0.459 -0.747 -0.048 -0.046 -0.022 64.2 20.7 -3.6 2.0
H10 -1.880 -0.035 -1.526 0.017 0.007 0.072 -1.0 2.1 -64.2 2.3
H11 -2.035 -1.273 -0.279 -0.120 0.001 0.040 10.4 -40.9 -0.8 0.7
H12 -2.781 0.145 -0.139 0.056 -0.063 -0.011 -51.9 32.8 20.2 2.6
H13 -0.787 1.532 -0.048 0.044 -0.032 -0.049 -9.4 1.9 3.4 0.3
H14 0.159 0.737 2.142 0.074 -0.008 -0.001 -28.9 -0.4 -7.6 1.1
H15 -0.663 -0.809 1.893 0.017 0.022 0.014 -2.3 13.1 -3.1 -0.1
H16 -1.646 0.568 2.052 0.028 -0.047 -0.048 -63.6 32.8 34.8 2.5
H17 1.634 -1.182 -1.576 0.001 0.008 0.036 3.0 -0.8 -9.7 0.2
H18 -0.075 -1.567 -1.489 0.033 -0.022 -0.001 -38.6 -9.7 -19.9 0.5
H19 3.411 1.167 -0.571 0.015 -0.028 -0.044 -42.3 -31.0 -5.9 -0.2

Sum of the work: 32.5 kcal/mol. Energy above the relaxed shape: 34.5 kcal/mol